Acidities, calculated (gas phase, 298.15 K, ±0.02 eV):

CSc1cncc(O)c1

ion formed: atom; deprotonation enthalpy (eV)
CSc1cncc([O-])c1: O; 14.713

Cc1cncc(CN)c1

Cc1cncc(C[NH-])c1: N; 16.719

Cc1cncc(CO)c1

Cc1cncc(C[O-])c1: O; 15.832

Cc1cncc(N)c1

Cc1cncc([NH-])c1: N; 15.708

Cc1cncc(S)c1

Cc1cncc([S-])c1: S; 14.536